**Enthalpies of isomers, calculated (gas phase, 298.15 K)**

C5H5ClN2 (±0.8 kJ/mol):

isomer	relative enthalpy (kJ/mol)
N#CC/N=C\C=C/Cl	13.9
N#CC/N=C\C=C\Cl	11.7
N#CC/N=C/C=C/Cl	0.0
N#CC/N=C/C=C\Cl	0.0

C13H20FN3O5S (±1.4 kJ/mol):

isomer	relative enthalpy (kJ/mol)
CO[C@@H]1S[C@@H](NO)[C@@H](F)[C@]2(CCOCc3ncon3)COC[C@@H]12	12.6
CO[C@@H]1S[C@@H](NO)[C@H](F)[C@@]2(CCOCc3ncon3)COC[C@H]12	11.9
CO[C@@H]1S[C@H](NO)[C@@H](F)[C@@]2(CCOCc3ncon3)COC[C@H]12	6.9
CO[C@@H]1S[C@@H](NO)[C@@H](F)[C@@]2(CCOCc3ncon3)COC[C@@H]12	0.0

C12H16O2 (±1 kJ/mol):

isomer	relative enthalpy (kJ/mol)
C=C/C=C(\C(=O)CC(C)=O)C1CCC1	6.5
C=C/C=C(/C(=O)CC(C)=O)C1CCC1	0.0

C13H12N4O2 (±1.2 kJ/mol):

isomer	relative enthalpy (kJ/mol)
C#Cc1cc(C(=O)O[C@@H]2CCC[C@@H](C#N)N2)cnn1	0.9
C#Cc1cc(C(=O)O[C@@H]2CCC[C@H](C#N)N2)cnn1	0.0

C8H11NO3S (±2 kJ/mol):

isomer	relative enthalpy (kJ/mol)
C=C(c1cc[nH]c1OC)S(C)(=O)=O	252.3
COCc1ncccc1S(C)(=O)=O	200.5
COC(=O)c1cc(CN)c(SC)o1	160.0
COc1cc(C)cc(S(N)(=O)=O)c1	137.6
CCOc1ccccc1S(N)(=O)=O	136.7
CC(=O)Cc1ccc(S(C)(=O)=O)[nH]1	135.2
NS(=O)(=O)CCOc1ccccc1	134.5
NS(=O)(=O)[C@@H]1CCCc2occc21	126.4
NS(=O)(=O)c1cccc(CCO)c1	117.2
CS(=O)(=O)c1cccc(O)c1CN	116.5
NS(=O)(=O)[C@@H](CO)c1ccccc1	103.2
NC(=O)[C@@H]1CC[C@H]2S[C@@]2(C(=O)O)C1	0.0

C10H18N4O3 (±3 kJ/mol):

isomer	relative enthalpy (kJ/mol)
C#CCN(C)[C@@H]1N[C@@H](N)C[C@@H](C(=O)O)[C@H]1NO	303.5
O[C@@H](OCCn1ncnn1)[C@@H]1CCCCOC1	193.6
O=CN1CCC[C@@H]2N[C@@H](CO)NC[C@@]21/C=N/O	180.2
CC(C)CCOCn1nc(CO)nc1C(N)=O	0.0